Reaction energies, calculated (isolated molecules, 298.15 K, from a machine-learned potential, ±0.7 kcal/mol):

reaction	reaction enthalpy (kcal/mol)	ΔG (kcal/mol)	log10 K
c1ccc(C2CCO2)cc1 + chlorine (ClCl) ⇌ ClC1COC1c1ccccc1 + hydrogen chloride (Cl)	-30.3	-29.6	21.7
c1ccc(C2CCO2)cc1 + chlorine (ClCl) ⇌ Clc1ccccc1C1CCO1 + hydrogen chloride (Cl)	-30.4	-29.9	21.9
NC(C(=O)NCO)c1ccccc1 + methane (C) ⇌ CC(=O)NCO + aminomethylbenzene (NCc1ccccc1)	6.5	2.8	-2.0
NC(C(=O)NCO)c1ccccc1 ⇌ NC(C(=O)NC=O)c1ccccc1 + hydrogen ([H][H])	10.3	1.8	-1.3
NC(=O)c1ccncc1C=O + methanol (CO) ⇌ COC(O)c1cnccc1C(N)=O	-13.3	-0.3	0.2
NC(=O)c1ccncc1C=O + methane (C) ⇌ Cc1ccncc1C=O + formamide (NC=O)	4.5	1.6	-1.2
CC(C)(C)C[SiH2]OC(F)(F)F + methane (C) ⇌ ethane (CC) + CC(C)C[SiH2]OC(F)(F)F	4.8	3.2	-2.4
CC(C)(C)C[SiH2]OC(F)(F)F + chlorine (ClCl) ⇌ CC(C)(CCl)C[SiH2]OC(F)(F)F + hydrogen chloride (Cl)	-29.3	-28.5	20.9
CC#CCC(CO)c1ccc(F)cc1 + chlorine (ClCl) ⇌ CC#CCC(c1ccc(F)cc1)C(O)Cl + hydrogen chloride (Cl)	-34.5	-33.2	24.4
CC#CCC(CO)c1ccc(F)cc1 + methane (C) ⇌ CC#CCC + OCCc1ccc(F)cc1	3.9	1.2	-0.9
C#CC(=O)C=CC(O)P(C)C + hydrogen ([H][H]) ⇌ C#CC(=O)CCC(O)P(C)C	-27.8	-18.5	13.5
C#CC(=O)C=CC(O)P(C)C + methanol (CO) ⇌ C#CC(O)(C=CC(O)P(C)C)OC	-4.2	8.7	-6.4
O=S(=O)(NCO)c1cccc(C(F)(F)F)c1 + chlorine (ClCl) ⇌ O=S(=O)(NCO)c1cc(C(F)(F)F)ccc1Cl + hydrogen chloride (Cl)	-25.5	-24.8	18.2
O=S(=O)(NCO)c1cccc(C(F)(F)F)c1 + nitric acid (O[N+](=O)[O-]) ⇌ O=[N+]([O-])c1ccc(S(=O)(=O)NCO)cc1C(F)(F)F + water (O)	-20.0	-18.4	13.5
C=CC(N)C(=O)NCC(=O)O + chlorine (ClCl) ⇌ C=CC(N)C(=O)NC(Cl)C(=O)O + hydrogen chloride (Cl)	-26.6	-26.8	19.6
C=CC(N)C(=O)NCC(=O)O + water (O) ⇌ C=CC(N)C(=O)O + glycine (NCC(=O)O)	7.6	5.0	-3.7
O=C(O)NC(C(=O)O)c1ccco1 + methane (C) ⇌ CC(NC(=O)O)c1ccco1 + formic acid (O=CO)	5.4	3.4	-2.5
O=C(O)NC(C(=O)O)c1ccco1 + methanol (CO) ⇌ COC(=O)C(NC(=O)O)c1ccco1 + water (O)	-6.2	-5.0	3.7
CCc1cccc2cc(O)[nH]c12 + nitric acid (O[N+](=O)[O-]) ⇌ CCc1c([N+](=O)[O-])ccc2cc(O)[nH]c12 + water (O)	-30.7	-28.7	21.0
CCc1cccc2cc(O)[nH]c12 + methane (C) ⇌ ethane (CC) + Cc1cccc2cc(O)[nH]c12	2.3	1.3	-1.0
CCCC(CC)CNC(C)=O + chlorine (ClCl) ⇌ CCCC(CC)C(Cl)NC(C)=O + hydrogen chloride (Cl)	-31.8	-31.2	22.9
CCCC(CC)CNC(C)=O + methane (C) ⇌ ethane (CC) + CCC(CC)CNC(C)=O	2.5	1.9	-1.4
CC(=O)c1cccc2ccc(C=O)cc12 + methylamine (CN) ⇌ CN=Cc1ccc2cccc(C(C)=O)c2c1 + water (O)	-5.5	-4.2	3.1
CC(=O)c1cccc2ccc(C=O)cc12 + chlorine (ClCl) ⇌ O=Cc1ccc2cccc(C(=O)CCl)c2c1 + hydrogen chloride (Cl)	-24.3	-23.5	17.2